Heats of reaction (calculated, gas phase, 298.15 K, from a machine-learned potential, ±3 kJ/mol):

{"reaction": "CSc1ccc(C(C)(C)C)cc1 + chlorine (ClCl) -> CC(C)(C)c1ccc(SCCl)cc1 + hydrogen chloride (Cl)", "heat_of_reaction_kj_per_mol": -115.7}
{"reaction": "CSc1ccc(C(C)(C)C)cc1 + methane (C) -> isobutane (CC(C)C) + CSc1ccc(C)cc1", "heat_of_reaction_kj_per_mol": 13.0}
{"reaction": "CSc1ccc(C(C)(C)C)cc1 + nitric acid (O[N+](=O)[O-]) -> CSc1ccc(C(C)(C)C)c([N+](=O)[O-])c1 + water (O)", "heat_of_reaction_kj_per_mol": -103.8}
{"reaction": "CSc1ccc(C(C)(C)C)cc1 + chlorine (ClCl) -> CSc1ccc(C(C)(C)CCl)cc1 + hydrogen chloride (Cl)", "heat_of_reaction_kj_per_mol": -119.2}
{"reaction": "CSc1ccc(C(C)(C)C)cc1 + hydrogen peroxide (OO) -> CS(=O)c1ccc(C(C)(C)C)cc1 + water (O)", "heat_of_reaction_kj_per_mol": -216.4}
{"reaction": "CSc1ccc(C(C)(C)C)cc1 + nitric acid (O[N+](=O)[O-]) -> CSc1ccc(C(C)(C)C)cc1[N+](=O)[O-] + water (O)", "heat_of_reaction_kj_per_mol": -112.6}
{"reaction": "CSc1ccc(C(C)(C)C)cc1 + chlorine (ClCl) -> CSc1ccc(C(C)(C)C)c(Cl)c1 + hydrogen chloride (Cl)", "heat_of_reaction_kj_per_mol": -113.1}
{"reaction": "CSc1ccc(C(C)(C)C)cc1 + chlorine (ClCl) -> CSc1ccc(C(C)(C)C)cc1Cl + hydrogen chloride (Cl)", "heat_of_reaction_kj_per_mol": -121.8}